# Bonds broken and formed, computed (isolated molecules, 298.15 K, bond dissociation enthalpies in kcal/mol, machine-learned potential, ±0.6 kcal/mol)

CCN(C(=O)O)c1ccc(Cl)cc1 + CCl -> CC(C)N(C(=O)O)c1ccc(Cl)cc1 + Cl: ΔH -9.3 kcal/mol
  broken: C-H in CCN(C(=O)O)c1ccc(Cl)cc1 94.5, C-Cl in CCl 83.6
  formed: C-C in CC(C)N(C(=O)O)c1ccc(Cl)cc1 84.4, H-Cl in Cl 103.0